Conformers (computed, gas phase, atoms numbered as in the SMILES, hydrogens last, machine-learned potential, ±0.1 kcal/mol)

**NC(=O)CC(=O)Nc1cccc(Cl)c1**

conformer  shape                                                                                                                       energy above the lowest (kcal/mol)
1          H15-N1-C2-O3 1°; N1-C2-C4-C5 133°; C2-C4-C5-O6 -147°; C4-C5-N7-C8 179°; C5-N7-C8-C9 174°; hydrogen bond N7-H···O3 1.90 Å    0.00
2          H15-N1-C2-O3 -177°; N1-C2-C4-C5 -132°; C2-C4-C5-O6 146°; C4-C5-N7-C8 -179°; C5-N7-C8-C9 7°; hydrogen bond N7-H···O3 1.90 Å  0.05
3          H15-N1-C2-O3 -8°; N1-C2-C4-C5 -49°; C2-C4-C5-O6 61°; C4-C5-N7-C8 179°; C5-N7-C8-C9 -179°; hydrogen bond N1-H···O6 2.08 Å    1.33
4          H15-N1-C2-O3 168°; N1-C2-C4-C5 46°; C2-C4-C5-O6 -55°; C4-C5-N7-C8 178°; C5-N7-C8-C9 8°; hydrogen bond N1-H···O6 2.04 Å      1.42

**CC(=O)NC#CCNC(C)=O**

conformer  shape                                                 energy above the lowest (kcal/mol)
1          C1-C2-N4-C5 3°; C6-C7-N8-C9 -69°; C7-N8-C9-C10 174°   0.00
2          C1-C2-N4-C5 0°; C6-C7-N8-C9 174°; C7-N8-C9-C10 179°   0.26
3          C1-C2-N4-C5 0°; C6-C7-N8-C9 111°; C7-N8-C9-C10 -176°  0.30
4          C1-C2-N4-C5 1°; C6-C7-N8-C9 -118°; C7-N8-C9-C10 173°  0.63
5          C1-C2-N4-C5 0°; C6-C7-N8-C9 108°; C7-N8-C9-C10 -172°  0.65

**N#Cc1cc(C2CC2)n[nH]1**

conformer  shape              energy above the lowest (kcal/mol)
1          C4-C5-C6-C7 -145°  0.00
2          C4-C5-C6-C7 35°    0.36

**OCCc1cccc(/C=N/[C@@H]2CCCS2)c1/N=N/c1ccns1**

conformer  shape                                                                                                                         energy above the lowest (kcal/mol)
1          H24-O1-C2-C3 -26°; O1-C2-C3-C4 78°; C2-C3-C4-C5 101°; C7-C8-C9-N10 28°; C9-N10-C11-C12 115°; hydrogen bond O1-H···N17 1.94 Å  0.00
2          H24-O1-C2-C3 -59°; O1-C2-C3-C4 -63°; C2-C3-C4-C5 -4°; C7-C8-C9-N10 -28°; C9-N10-C11-C12 110°                                  1.51
3          H24-O1-C2-C3 168°; O1-C2-C3-C4 -67°; C2-C3-C4-C5 86°; C7-C8-C9-N10 -158°; C9-N10-C11-C12 -133°                                1.63
4          H24-O1-C2-C3 -64°; O1-C2-C3-C4 -178°; C2-C3-C4-C5 98°; C7-C8-C9-N10 26°; C9-N10-C11-C12 -139°                                 2.30
5          H24-O1-C2-C3 -59°; O1-C2-C3-C4 61°; C2-C3-C4-C5 -104°; C7-C8-C9-N10 -3°; C9-N10-C11-C12 -139°                                 2.68

**OCCc1cccc(/C=N\[C@@H]2CCCS2)c1/N=N/c1ccns1**

conformer  shape                                                                                            energy above the lowest (kcal/mol)
1          H24-O1-C2-C3 -67°; O1-C2-C3-C4 62°; C2-C3-C4-C5 -97°; C7-C8-C9-N10 71°; C9-N10-C11-C12 -142°     0.00
2          H24-O1-C2-C3 -65°; O1-C2-C3-C4 62°; C2-C3-C4-C5 -96°; C7-C8-C9-N10 70°; C9-N10-C11-C12 -136°     0.02
3          H24-O1-C2-C3 -68°; O1-C2-C3-C4 -178°; C2-C3-C4-C5 100°; C7-C8-C9-N10 -54°; C9-N10-C11-C12 -138°  0.10
4          H24-O1-C2-C3 80°; O1-C2-C3-C4 -55°; C2-C3-C4-C5 105°; C7-C8-C9-N10 -112°; C9-N10-C11-C12 174°    0.38
5          H24-O1-C2-C3 -70°; O1-C2-C3-C4 -61°; C2-C3-C4-C5 101°; C7-C8-C9-N10 67°; C9-N10-C11-C12 -137°    0.84

**CP(C)c1cncc(/C=C/c2cc(C(F)(F)/C=N/O)on2)c1**

conformer  shape                                                                                               energy above the lowest (kcal/mol)
1          C1-P2-C4-C5 -52°; C7-C8-C9-C10 180°; C9-C10-C11-C12 0°; C12-C13-C14-F15 1°; C13-C14-C17-N18 -112°   0.00
2          C1-P2-C4-C5 125°; C7-C8-C9-C10 178°; C9-C10-C11-C12 0°; C12-C13-C14-F15 115°; C13-C14-C17-N18 110°  0.00
3          C1-P2-C4-C5 49°; C7-C8-C9-C10 174°; C9-C10-C11-C12 -1°; C12-C13-C14-F15 114°; C13-C14-C17-N18 110°  0.02
4          C1-P2-C4-C5 50°; C7-C8-C9-C10 -15°; C9-C10-C11-C12 -1°; C12-C13-C14-F15 4°; C13-C14-C17-N18 -112°   0.55
5          C1-P2-C4-C5 -5°; C7-C8-C9-C10 15°; C9-C10-C11-C12 2°; C12-C13-C14-F15 117°; C13-C14-C17-N18 112°    0.62